## Bonds broken and formed, calculated (isolated molecules, 298.15 K, bond dissociation enthalpies in kJ/mol, machine-learned potential, ±1.9 kJ/mol)

C#CCC=NCN + O -> C#CCC=NO + CN
Broken: N-C in C#CCC=NCN 299.5, O-H in O 496.4
Formed: N-O in C#CCC=NO 261.7, C-H in CN 387.8
ΔH = 795.9 - 649.5 = 146.4 kJ/mol